Tautomeric equilibria (computed, isolated molecules, 298.15 K, ±0.014 to 0.03 eV):

tautomer A	tautomer B	ΔH (A to B) (eV)	ΔG (A to B) (eV)
Nc1ccc(C2OC2CC(=O)O)cc1	Nc1ccc(C2OC2C=C(O)O)cc1	0.814	0.819
CS(=O)(=O)c1cocc1S	CS(=O)(=O)C1=COCC1=S	0.319	0.319
O=CC(=O)C(F)F	O=CC(O)=C(F)F	0.106	0.145
CN(C)C(O)OB(O)n1nnnc1CC=NO	CN(C)C(O)OB(O)n1nnnc1CCN=O	0.760	0.755
CC(CC(N)=O)C(=O)O	CC(CC(=N)O)=C(O)O	1.514	1.523
CC(CC(N)=O)C(=O)O	CC(C=C(N)O)C(=O)O	0.922	0.941
CC(CC(N)=O)C(=O)O	CC(CC(=N)O)C(=O)O	0.528	0.557
CC(CC(N)=O)C(=O)O	CC(CC(N)=O)=C(O)O	0.871	0.868
O=C1NC(=O)C(c2cccs2)C1CCO	OCCc1c(O)[nH]c(O)c1-c1cccs1	1.160	1.130
O=C1NC(=O)C(c2cccs2)C1CCO	OCCC1C(O)=NC(O)=C1c1cccs1	1.115	1.115
O=C1NC(=O)C(c2cccs2)C1CCO	OCCC1=C(O)N=C(O)C1c1cccs1	1.368	1.357
O=C1NC(=O)C(c2cccs2)C1CCO	O=C1NC(O)=C(c2cccs2)C1CCO	0.710	0.700
O=C(OO)C1CCCC(c2ccccc2)C1	OOC(O)=C1CCCC(c2ccccc2)C1	1.135	1.094
NC(=O)c1ccc(C(=O)O)c(Br)c1	N=C(O)c1ccc(C(=O)O)c(Br)c1	0.500	0.513